A relaxed molecule, calculated positions (Å). Atoms in no particular order

24
C7H13O3P
H -3.097 -1.297 -2.045
H 2.505 -0.255 1.006
H -0.182 2.840 1.366
H 1.634 2.028 -2.159
H 0.010 3.467 -0.274
P 1.762 1.900 0.246
O -2.390 -1.892 -1.762
H -0.759 -3.225 -0.531
H 0.846 0.540 -1.593
C 0.055 2.566 0.340
O -0.630 -0.035 1.860
O -2.675 -0.680 0.092
H -1.483 -0.289 1.469
H -0.693 1.857 -0.015
H 1.137 -1.758 -0.384
C 1.700 1.203 -1.450
C 0.383 -0.468 1.067
H 2.618 0.655 -1.661
H -1.292 -2.694 1.071
C 1.623 0.336 1.251
C -2.092 -1.563 -0.500
C -0.960 -2.356 0.088
C 0.278 -1.502 0.216
H 1.699 0.625 2.300

Bonds of each atom but hydrogen, with their lengths:
P6: C10 1.835, C16 1.835, C20 1.864
O7: H1 0.966, C21 1.338
C10: H3 1.088, H5 1.091, P6 1.835, H14 1.090
O11: H13 0.972, C17 1.357
O12: C21 1.212
C16: H4 1.090, P6 1.835, H9 1.091, H18 1.090
C17: O11 1.357, C20 1.489, C23 1.343
C20: H2 1.090, P6 1.864, C17 1.489, H24 1.091
C21: O7 1.338, O12 1.212, C22 1.502
C22: H8 1.086, H19 1.091, C21 1.502, C23 1.509
C23: H15 1.079, C17 1.343, C22 1.509

Double bonds: O12=C21, C17=C23

SMILES: CP(C)C/C(O)=C/CC(=O)O

Atoms in the order of the SMILES: C16, P6, C10, C20, C17, O11, C23, C22, C21, O12, O7